Geometry, computed (isolated molecules, Å, at the energy minimum)

39
C13H23NO2
C -2.990 -0.239 1.674
H 0.074 -2.440 -0.096
H -3.510 -1.156 1.963
C -1.642 -0.572 1.055
C 1.705 -1.811 1.153
H -3.617 0.283 0.952
H 0.368 -0.574 -3.847
C 2.100 0.668 1.512
H -2.388 0.191 3.472
O -2.883 0.643 2.787
C -0.967 0.669 0.503
H -0.570 1.928 -3.445
C 0.007 1.280 -2.782
H -1.800 -1.293 0.250
H 1.679 -0.407 -1.580
H -1.022 -1.060 1.812
H 1.376 2.224 0.449
C 2.736 -0.699 1.311
H -1.333 -0.288 -3.468
C 0.769 -0.656 -1.020
H 1.061 1.480 -2.981
H -2.293 2.178 -0.533
H -0.862 1.406 1.303
H -2.212 0.575 -1.297
H 0.039 2.629 -1.112
H 2.854 1.364 1.882
N 1.573 1.245 0.283
C -1.656 1.316 -0.722
H 1.633 -2.571 -0.858
H 0.950 -1.668 1.930
C 1.029 -1.929 -0.214
H 3.413 -0.661 0.455
C -0.270 1.605 -1.330
H 3.343 -0.915 2.193
O -0.266 -1.013 -1.934
C 0.386 0.642 -0.300
H 2.173 -2.773 1.370
H 1.331 0.581 2.296
C -0.318 -0.185 -3.088

Structure: OCC[C@@H]1C[C@@H]2CCO[C@@H]3CCCCN[C@@]123

38
C13H22OS2
C -0.415 0.357 1.376
H -2.511 -2.103 -0.187
C 0.320 -0.447 -1.363
C 0.117 -0.693 -2.860
H 1.886 -1.202 0.922
C 1.019 -3.177 0.900
H 0.488 -1.688 -3.110
H 2.184 3.064 3.322
O 1.924 2.769 2.448
C -1.329 -0.585 -3.318
C -1.983 -1.383 -0.811
C 0.192 2.751 0.821
H 0.780 3.363 0.132
H -1.410 -0.778 -4.387
H -0.083 2.622 2.956
H 1.470 1.058 0.630
S 0.133 -3.141 -0.696
H 0.429 4.209 2.372
H 0.469 -3.811 1.594
H -1.467 0.651 1.297
H -0.860 3.009 0.662
H -0.134 0.484 2.423
H -1.741 0.407 -3.130
H 1.227 -1.700 2.477
S -2.370 -1.826 -2.517
C 0.059 1.010 -0.975
H 0.722 0.032 -3.412
H 1.375 -0.645 -1.158
C -0.492 -1.420 -0.480
C 0.410 1.279 0.484
C 0.564 3.133 2.237
H 2.007 -3.605 0.745
C 1.066 -1.740 1.398
H -0.989 1.280 -1.144
H -2.390 -0.390 -0.605
H -1.046 -1.680 1.564
C -0.275 -1.123 1.018
H 0.653 1.658 -1.626

Structure: OCC[C@@H]1C[C@@H]2CCSC[C@@]23SCC[C@H]3C1

38
C13H22OS2
H -0.929 3.575 2.951
H -3.197 3.382 2.550
H -0.601 1.188 3.311
C 0.531 -0.756 -0.941
H -1.540 -0.974 -0.627
H 1.577 -2.823 0.901
H -0.857 -1.682 1.271
H 1.447 0.181 0.684
C 2.031 -1.833 0.808
H -1.275 3.311 1.237
C 1.583 0.061 -1.709
C -1.073 1.009 -0.138
H -2.012 1.526 -0.345
H -2.096 0.276 1.601
H -0.639 0.580 -3.054
H -0.271 1.737 -0.298
S 0.297 -2.363 -1.800
C -1.343 2.863 2.232
H -1.731 -2.232 -3.079
C -0.897 -0.194 -1.045
C -1.221 -0.177 -2.526
H 0.491 1.797 2.072
H 0.105 -0.897 2.503
C 3.079 -1.869 -0.316
C -0.852 -1.593 -3.021
C -0.557 1.571 2.289
C -0.240 -0.804 1.471
H 1.525 -0.125 -2.778
H 4.067 -2.108 0.072
C -1.065 0.500 1.326
H -0.375 -1.577 -3.998
H 2.829 -2.616 -1.065
S 3.292 -0.268 -1.143
H 2.510 -1.601 1.760
O -2.698 2.565 2.549
H -2.275 0.030 -2.707
H 1.424 1.128 -1.531
C 0.957 -0.788 0.535

Structure: OCC[C@@H]1C[C@H]2CCSC[C@@]23SCC[C@@H]3C1